# Bonds broken and formed, calculated (gas phase, 298.15 K, bond dissociation enthalpies in kcal/mol, ±0.5 kcal/mol)

N#Cc1nc(NN)cs1 + chloromethane (CCl) -> methane (C) + N#Cc1nc(NN)c(Cl)s1
Broken: H-C in N#Cc1nc(NN)cs1 113.1, C-Cl in chloromethane (CCl) 83.6
Formed: H-C in methane (C) 104.7, C-Cl in N#Cc1nc(NN)c(Cl)s1 91.1
ΔH = 196.7 - 195.8 = 0.9 kcal/mol